Computed bonds broken and formed (isolated molecules, 298.15 K, bond dissociation enthalpies in kcal/mol, machine-learned potential, ±0.5 kcal/mol):

COc1cc(F)no1 + hydrogen ([H][H]) -> hydrogen fluoride (F) + COc1ccno1; broken F-C in COc1cc(F)no1 127.3, H-H in hydrogen ([H][H]) 104.1; formed F-H in hydrogen fluoride (F) 136.3, C-H in COc1ccno1 115.9; ΔH 231.4 - 252.2 = -20.8 kcal/mol

CCc1cnccc1CN + chlorine (ClCl) -> NCc1ccncc1CCl + chloromethane (CCl); broken C-C in CCc1cnccc1CN 77.3, Cl-Cl in chlorine (ClCl) 57.8; formed C-Cl in NCc1ccncc1CCl 72.5, C-Cl in chloromethane (CCl) 83.6; ΔH 135.1 - 156.1 = -21.0 kcal/mol

BrC=CC1CC1 + chlorine (ClCl) -> ClC1CC1C=CBr + hydrogen chloride (Cl); broken C-H in BrC=CC1CC1 109.4, Cl-Cl in chlorine (ClCl) 57.8; formed C-Cl in ClC1CC1C=CBr 91.4, H-Cl in hydrogen chloride (Cl) 103.0; ΔH 167.2 - 194.4 = -27.2 kcal/mol

O=C(O)Cc1nccc(Br)n1 + chlorine (ClCl) -> ClCc1nccc(Br)n1 + O=C(O)Cl; broken C-C in O=C(O)Cc1nccc(Br)n1 81.6, Cl-Cl in chlorine (ClCl) 57.8; formed C-Cl in ClCc1nccc(Br)n1 71.9, C-Cl in O=C(O)Cl 84.1; ΔH 139.4 - 156.0 = -16.6 kcal/mol